Calculated proton affinities (gas phase, 298.15 K, ±0.5 kcal/mol)

ClC1CNCCNC1

ion formed: atom, proton affinity (kcal/mol)
ClC1CNCC[NH2+]C1: N, 225.9

ClC1NC2CCCC12

ClC1[NH2+]C2CCCC12: N, 219.6

ClC1NCCCS1

ClC1[NH2+]CCCS1: N, 213.0
ClC1NCCC[SH+]1: S, 198.6